**Proton affinities of CN=C(C)O (computed, gas phase, 298.15 K, ±1.7 kJ/mol)**

ion formed: atom; proton affinity (kJ/mol)
- C[NH+]=C(C)O: N; 947